# Six-legged bug cut from potassium bromide, K18Br18, computed

Root-mean-square spreads of the atoms along three axes (Å): as cut 5.4 × 4.3 × 2.1, relaxed 4.6 × 2.6 × 2.3

Energy released: 15.5 eV, ±2%

---

# Six-legged bug cut from silver, Ag62

Root-mean-square spreads of the atoms along three axes (Å): as cut 5.3 × 4.9 × 2.5, relaxed 3.6 × 2.8 × 2.2

Energy released: 40.7 eV, error not measured